# Heats of reaction, calculated (gas phase, 298.15 K, machine-learned potential, ±0.9 kcal/mol)

reaction: type; ΔH (kcal/mol); Gibbs energy of reaction (kcal/mol)
O=C(OCCO)c1cccc(-c2ccccc2)c1 + ClCl ⇌ O=C(OCCO)c1cccc(-c2cccc(Cl)c2)c1 + Cl: chlorination of the aromatic ring; -29.3; -28.5
O=C(OCCO)c1cccc(C(F)(F)F)c1 ⇌ O=CCOC(=O)c1cccc(C(F)(F)F)c1 + [H][H]: loss of hydrogen from the alcohol; 20.3; 11.5
O=C(OCCO)c1cccc(CO)c1 ⇌ O=CCOC(=O)c1cccc(CO)c1 + [H][H]: loss of hydrogen from the alcohol; 20.2; 11.4
O=C(OCCO)c1cccc(F)c1 + O[N+](=O)[O-] ⇌ O=C(OCCO)c1cc(F)ccc1[N+](=O)[O-] + O: nitration of the aromatic ring with nitric acid; -24.9; -22.8
O=C(OCCO)c1cccc([N+](=O)[O-])c1 + ClCl ⇌ O=C(OCCO)c1cc([N+](=O)[O-])ccc1Cl + Cl: chlorination of the aromatic ring; -23.8; -23.5
O=C(OCCc1ccccc1)c1cccc(F)c1 + ClCl ⇌ O=C(OCCc1ccccc1)c1cc(F)cc(Cl)c1 + Cl: chlorination of the aromatic ring; -28.2; -27.4